## Computed geometry (isolated molecules, Å, at the energy minimum)

39
C13H19NO5S
C -0.67 -0.76 -1.10
H 2.71 3.13 -0.51
H -0.21 -2.29 -2.51
O 3.05 3.24 -1.42
C -1.80 -3.11 -1.23
O -0.32 0.59 3.20
C 0.53 2.11 0.33
C -1.37 0.92 4.14
O 1.50 2.75 0.72
H 0.39 2.53 2.80
C 1.65 -0.32 -2.15
H 1.28 -3.34 -0.82
H 0.25 -2.72 0.48
H -0.55 -4.88 -1.54
H -2.11 0.13 4.22
H -0.70 1.71 -1.34
H 1.93 -1.37 -2.08
C 0.25 -3.11 -0.54
C 2.43 2.29 -2.19
H -1.23 1.19 0.74
H -0.96 1.15 5.12
H 1.09 -0.23 -0.12
S 3.15 0.63 -1.84
C -0.83 -4.20 -0.74
C 0.35 1.57 -1.08
H -1.12 -4.78 0.14
H -2.62 2.01 2.69
C -1.75 2.16 3.31
H -2.44 -3.33 -2.07
H -2.40 -2.70 -0.42
H -1.81 3.11 3.83
C 0.63 0.04 -1.07
C -0.44 1.88 2.56
H 2.63 2.54 -3.23
O 1.03 2.28 -2.09
C -0.58 -2.20 -1.48
O -1.71 -0.26 -0.72
H 1.27 -0.12 -3.15
N -0.51 1.77 1.14

Structure: O=C(C1CCC1)[C@H]1CS[C@H](O)O[C@@H]1C(=O)N[C@H]1CCO1